Effects of one substituent, computed (gas phase, 298.15 K, ±0.4 kcal/mol):

**Bond dissociation enthalpy**

substituent: molecule | product | bond dissociation enthalpy (kcal/mol)
ethynyl: C#CCOB(O)O | C#CCOB([O])O + [H] | 120.2
methylsulfinyl: CS(=O)COB(O)O | CS(=O)COB([O])O + [H] | 119.0
methoxy: COCOB(O)O | COCOB([O])O + [H] | 119.7
propargyl: C#CCCOB(O)O | C#CCCOB([O])O + [H] | 120.1
trifluoromethoxy: OB(O)OCOC(F)(F)F | [O]B(O)OCOC(F)(F)F + [H] | 120.8
dimethylamino: CN(C)COB(O)O | CN(C)COB([O])O + [H] | 119.5
phenoxy: OB(O)OCOc1ccccc1 | [O]B(O)OCOc1ccccc1 + [H] | 120.1
ethyl: CCCOB(O)O | CCCOB([O])O + [H] | 119.8
2-oxopropyl: CC(=O)CCOB(O)O | CC(=O)CCOB([O])O + [H] | 118.6
methoxymethyl: COCCOB(O)O | COCCOB([O])O + [H] | 118.5
4-nitrophenyl: O=[N+]([O-])c1ccc(COB(O)O)cc1 | [O]B(O)OCc1ccc([N+](=O)[O-])cc1 + [H] | 120.2
4-aminophenyl: Nc1ccc(COB(O)O)cc1 | Nc1ccc(COB([O])O)cc1 + [H] | 119.8
silyl: OB(O)OC[SiH3] | [O]B(O)OC[SiH3] + [H] | 119.9
cyanomethyl: N#CCCOB(O)O | N#CCCOB([O])O + [H] | 120.3
dihydroxyboryl: OB(O)COB(O)O | [O]B(O)OCB(O)O + [H] | 119.4
isopropenyl: C=C(C)COB(O)O | C=C(C)COB([O])O + [H] | 119.1
4-pyridyl: OB(O)OCc1ccncc1 | [O]B(O)OCc1ccncc1 + [H] | 120.3
cyclopropyl: OB(O)OCC1CC1 | [O]B(O)OCC1CC1 + [H] | 119.8
carboxymethyl: O=C(O)CCOB(O)O | [O]B(O)OCCC(=O)O + [H] | 119.6
benzyl: OB(O)OCCc1ccccc1 | [O]B(O)OCCc1ccccc1 + [H] | 119.5

**Deprotonation enthalpy**

substituent: molecule | product | deprotonation enthalpy (kcal/mol)
amino: NCC(N)CC=O | NCC(N)[CH-]C=O | 359.1
vinyl: C=CCC(N)CC=O | C=CCC(N)[CH-]C=O | 358.9
ethynyl: C#CCC(N)CC=O | C#CCC(N)[CH-]C=O | 357.5
methoxycarbonyl: COC(=O)CC(N)CC=O | COC(=O)CC(N)[CH-]C=O | 357.6
nitro: NC(CC=O)C[N+](=O)[O-] | NC([CH-]C=O)C[N+](=O)[O-] | 348.0
hydroxymethyl: NC(CC=O)CCO | NC([CH-]C=O)CCO | 350.6
dimethylamino: CN(C)CC(N)CC=O | CN(C)CC(N)[CH-]C=O | 361.4
ethyl: CCCC(N)CC=O | CCCC(N)[CH-]C=O | 358.7
acetoxy: CC(=O)OCC(N)CC=O | CC(=O)OCC(N)[CH-]C=O | 354.9
benzyl: NC(CC=O)CCc1ccccc1 | NC([CH-]C=O)CCc1ccccc1 | 355.0
phenyl: NC(CC=O)Cc1ccccc1 | NC([CH-]C=O)Cc1ccccc1 | 356.8
cyclopropyl: NC(CC=O)CC1CC1 | NC([CH-]C=O)CC1CC1 | 360.3
methyl: CCC(N)CC=O | CCC(N)[CH-]C=O | 360.8
acetamido: CC(=O)NCC(N)CC=O | CC(=O)NCC(N)[CH-]C=O | 345.4
tert-butyl: CC(C)(C)CC(N)CC=O | CC(C)(C)CC(N)[CH-]C=O | 357.3
aminomethyl: NCCC(N)CC=O | NCCC(N)[CH-]C=O | 357.7
methoxy: COCC(N)CC=O | COCC(N)[CH-]C=O | 359.9
acetyl: CC(=O)CC(N)CC=O | CC(=O)CC(N)[CH-]C=O | 353.3
bromo: NC(CBr)CC=O | NC([CH-]C=O)CBr | 350.8
mercapto: NC(CS)CC=O | NC([CH-]C=O)CS | 354.0

**Proton affinity**

substituent: molecule | product | proton affinity (kcal/mol)
propargyl: C#CCc1cnco1 | C#CCc1c[nH+]co1 | 212.6
allyl: C=CCc1cnco1 | C=CCc1c[nH+]co1 | 215.8
silyl: [SiH3]c1cnco1 | [SiH3]c1c[nH+]co1 | 212.1
methoxymethyl: COCc1cnco1 | COCc1c[nH+]co1 | 214.9
acetoxy: CC(=O)Oc1cnco1 | CC(=O)Oc1c[nH+]co1 | 213.5
2-furyl: c1coc(-c2cnco2)c1 | c1coc(-c2c[nH+]co2)c1 | 214.1
H: c1cocn1 | c1coc[nH+]1 | 209.0
fluoro: Fc1cnco1 | Fc1c[nH+]co1 | 203.0
4-methylphenyl: Cc1ccc(-c2cnco2)cc1 | Cc1ccc(-c2c[nH+]co2)cc1 | 217.3
4-fluorophenyl: Fc1ccc(-c2cnco2)cc1 | Fc1ccc(-c2c[nH+]co2)cc1 | 213.7
ethyl: CCc1cnco1 | CCc1c[nH+]co1 | 215.6
4-methoxyphenyl: COc1ccc(-c2cnco2)cc1 | COc1ccc(-c2c[nH+]co2)cc1 | 218.8
propynyl: CC#Cc1cnco1 | CC#Cc1c[nH+]co1 | 213.5
methylthio: CSc1cnco1 | CSc1c[nH+]co1 | 213.6
phenyl: c1ccc(-c2cnco2)cc1 | c1ccc(-c2c[nH+]co2)cc1 | 215.6
isopropyl: CC(C)c1cnco1 | CC(C)c1c[nH+]co1 | 216.6
phenoxy: c1ccc(Oc2cnco2)cc1 | c1ccc(Oc2c[nH+]co2)cc1 | 215.5
vinyl: C=Cc1cnco1 | C=Cc1c[nH+]co1 | 212.9
methylsulfonyl: CS(=O)(=O)c1cnco1 | CS(=O)(=O)c1c[nH+]co1 | 201.6
dimethylamino: CN(C)c1cnco1 | CN(C)c1c[nH+]co1 | 220.8